Computed bond dissociation enthalpies (isolated molecules, 298.15 K, ±0.4 kcal/mol):

NC(=O)COC=O

| bond | radicals formed | bond dissociation enthalpy (kcal/mol) |
| --- | --- | --- |
| N-H | [NH]C(=O)COC=O + [H] | 113.8 |
| C-N | [NH2] + O=[C]COC=O | 100.3 |
| C-H | NC(=O)CO[C]=O + [H] | 99.5 |
| C-O | NC(=O)C[O] + [CH]=O | 97.7 |
| C-H | NC(=O)[CH]OC=O + [H] | 93.4 |
| C-O | [CH2]C(N)=O + [O]C=O | 87.0 |
| C-C | N[C]=O + [CH2]OC=O | 85.7 |

NCOC=O

| bond | radicals formed | bond dissociation enthalpy (kcal/mol) |
| --- | --- | --- |
| N-H | [NH]COC=O + [H] | 103.9 |
| C-O | NC[O] + [CH]=O | 99.2 |
| C-H | NCO[C]=O + [H] | 97.8 |
| C-H | N[CH]OC=O + [H] | 96.6 |
| C-N | [NH2] + [CH2]OC=O | 90.8 |
| C-O | [CH2]N + [O]C=O | 89.7 |

O=COCB(O)O

| bond | radicals formed | bond dissociation enthalpy (kcal/mol) |
| --- | --- | --- |
| B-O | O=COC[B]O + [OH] | 150.0 |
| O-H | [O]B(O)COC=O + [H] | 116.0 |
| C-B | [CH2]OC=O + O[B]O | 102.5 |
| C-H | O=[C]OCB(O)O + [H] | 100.0 |
| C-O | [CH]=O + [O]CB(O)O | 97.1 |
| C-H | O=CO[CH]B(O)O + [H] | 92.1 |
| C-O | [O]C=O + [CH2]B(O)O | 86.5 |

O=COCBr

| bond | radicals formed | bond dissociation enthalpy (kcal/mol) |
| --- | --- | --- |
| C-H | O=[C]OCBr + [H] | 97.9 |
| C-H | O=CO[CH]Br + [H] | 97.8 |
| C-O | [CH]=O + [O]CBr | 93.9 |
| C-O | [O]C=O + [CH2]Br | 86.7 |
| C-Br | [CH2]OC=O + [Br] | 65.7 |